Computed enthalpies of isomers of C18H26N2O2 (gas phase, 298.15 K, ±0.3 kcal/mol)

isomer: relative enthalpy (kcal/mol)
- C=C[C@H]1C[C@@H](CNc2ccncc2)C[C@H](C(=O)COCC)C1: 0.0
- C=C[C@H]1C[C@@H](CNc2ccncc2)C[C@@H](C(=O)COCC)C1: 0.3
- C=C[C@H]1C[C@H](CNc2ccncc2)C[C@@H](C(=O)COCC)C1: 0.9
- C=C[C@H]1C[C@H](CNc2ccncc2)C[C@H](C(=O)COCC)C1: 1.7